A distorted molecule, calculated positions (Å) and forces (eV/Å, ±0.009). Atoms in the order of the SMILES, hydrogens last

C=C[C@H](C)N/C=C\OC(F)(F)F

Energy above the relaxed shape: 5.580 eV

atom x y z Fx Fy Fz
C1 -0.085 2.034 -1.426 -0.708 -1.393 0.473
C2 -1.015 1.217 -1.861 1.421 -3.562 5.290
C3 -1.294 -0.156 -1.090 -1.563 1.547 0.002
C4 -2.833 -0.258 -0.629 2.971 -3.493 -0.162
N5 -0.389 -0.404 0.028 1.614 -1.138 -1.236
C6 0.966 -0.840 -0.315 1.888 1.460 -0.539
C7 2.183 -0.491 0.453 -18.991 5.055 -3.424
O8 1.821 0.124 1.545 -0.722 0.574 4.208
C9 2.082 -0.675 2.702 6.049 4.441 -6.718
F10 1.567 -1.792 2.647 -1.975 -3.039 1.294
F11 1.956 0.121 3.636 -1.657 0.877 4.305
F12 3.503 -0.810 2.520 -1.074 -1.167 1.340
H13 0.566 1.951 -0.610 0.510 -0.812 1.067
H14 -0.175 2.954 -1.777 0.479 4.046 -2.073
H15 -1.601 1.315 -2.656 -2.332 1.077 -3.186
H16 -1.278 -0.799 -1.950 0.879 -1.501 0.228
H17 -3.164 -1.263 -0.126 0.769 1.407 -1.847
H18 -3.381 0.128 -1.414 -1.616 0.007 -1.713
H19 -2.992 0.363 0.130 -0.404 3.055 3.235
H20 -0.670 0.008 0.943 0.987 -0.501 -1.406
H21 1.098 -1.222 -1.451 -0.593 0.778 2.946
H22 2.904 -0.929 0.330 14.069 -7.717 -2.085